Computed bonds broken and formed (gas phase, 298.15 K, bond dissociation enthalpies in kJ/mol, machine-learned potential, ±2 kJ/mol):

O=S(=O)(CS)NCO + ammonia (N) → NS + CS(=O)(=O)NCO
Broken: S-C in O=S(=O)(CS)NCO 318.6, N-H in ammonia (N) 448.6
Formed: S-N in NS 278.6, C-H in CS(=O)(=O)NCO 436.2
ΔH = 767.2 - 714.8 = 52.4 kJ/mol

CC(C)(C)c1cccc(NCBr)c1 + hydrogen ([H][H]) → tert-butylbenzene (CC(C)(C)c1ccccc1) + NCBr
Broken: C-N in CC(C)(C)c1cccc(NCBr)c1 434.9, H-H in hydrogen ([H][H]) 435.4
Formed: C-H in tert-butylbenzene (CC(C)(C)c1ccccc1) 469.8, N-H in NCBr 436.0
ΔH = 870.3 - 905.8 = -35.5 kJ/mol